# Geometry, calculated (isolated molecules, Å, at the energy minimum)

28
C10H15FN2
H 3.246 -0.071 -3.335
H 0.598 -1.667 -2.058
C -0.472 0.565 1.124
C -2.686 0.302 2.092
C -2.127 -0.436 3.116
H 2.546 1.411 -1.441
C 0.050 -0.181 2.184
N -0.932 -0.260 -2.198
C 1.967 0.587 -1.875
H 1.115 -0.369 2.228
H 1.216 1.699 0.475
H -0.141 1.727 -0.635
H 3.547 -0.713 -1.877
F -2.927 -0.922 4.082
N 2.803 -0.436 -2.503
H -1.322 -0.869 -2.902
C -0.768 -0.687 3.185
C 0.430 1.081 0.035
C -1.845 0.799 1.099
H -2.269 1.392 0.298
H -0.371 -1.262 4.008
H 1.728 -0.621 -0.130
H 1.316 1.010 -2.640
H -1.705 0.033 -1.615
C 1.087 -0.028 -0.794
H -0.393 -1.579 -0.602
C 0.062 -0.985 -1.400
H -3.751 0.483 2.079
SMILES: NCC(CN)Cc1ccc(F)cc1

21
C8H10O2S
H 1.974 -0.707 -2.199
H 2.600 4.197 0.126
H -1.445 3.027 0.275
H -1.283 -3.038 1.644
O -0.707 -3.336 -1.142
H -0.550 -1.413 1.778
C 1.682 3.693 0.296
C -0.699 1.039 0.233
H 0.461 -2.820 1.308
C -0.523 -2.364 1.254
C 0.631 3.138 0.496
H 1.176 -2.391 -2.196
C 0.286 -0.927 -0.970
C 0.284 0.438 -0.444
O -2.230 -1.487 -0.496
C 1.203 -1.374 -1.837
H -0.846 2.460 1.809
H -1.628 0.519 0.425
S -0.937 -2.106 -0.444
C -0.636 2.455 0.737
H 1.189 0.999 -0.654
SMILES: C#CC/C=C/C(=C)S(C)(=O)=O

29
C11H15BrO2
C -0.055 1.306 -1.898
C -0.909 0.013 0.380
H 1.046 -2.809 -0.280
H 3.133 0.254 0.697
H -4.125 1.238 -1.617
C 2.492 -0.170 1.463
H 2.491 -2.827 0.735
H -1.303 -0.468 1.260
C -3.998 1.621 -0.603
H 2.481 -1.907 -0.765
O 0.294 1.966 -3.026
H -4.937 1.546 -0.066
H 2.094 0.646 2.066
H 1.292 -2.195 2.668
H -0.227 -2.242 1.781
C -1.386 1.439 -1.506
H -2.034 2.047 -2.116
H -3.684 2.665 -0.646
C 1.342 -1.009 0.888
H 0.201 -0.816 2.743
H 3.108 -0.799 2.107
O -3.069 0.840 0.124
Br 2.603 0.480 -1.866
C 0.834 0.531 -1.153
C 1.875 -2.203 0.086
C 0.593 -1.594 2.088
C 0.423 -0.141 0.018
C -1.803 0.787 -0.362
H 1.229 1.803 -3.201
SMILES: COc1cc(O)c(Br)c(C(C)(C)C)c1